Conformers, calculated (isolated molecules, atoms numbered as in the SMILES, hydrogens last, from a machine-learned potential, ±0.4 kJ/mol)

CC(=O)C/C=C\c1cccc(OC(C)=O)c1:

{"conformer": "1", "shape": "C1-C2-C4-C5 -171°; C2-C4-C5-C6 -102°; C5-C6-C7-C8 -134°; C10-C11-O12-C13 126°; C11-O12-C13-C14 178°", "energy_above_the_lowest_kj_per_mol": 0.0}
{"conformer": "2", "shape": "C1-C2-C4-C5 -57°; C2-C4-C5-C6 -100°; C5-C6-C7-C8 -145°; C10-C11-O12-C13 -118°; C11-O12-C13-C14 -175°", "energy_above_the_lowest_kj_per_mol": 9.2}
{"conformer": "3", "shape": "C1-C2-C4-C5 72°; C2-C4-C5-C6 103°; C5-C6-C7-C8 -37°; C10-C11-O12-C13 -122°; C11-O12-C13-C14 180°", "energy_above_the_lowest_kj_per_mol": 10.5}
{"conformer": "4", "shape": "C1-C2-C4-C5 175°; C2-C4-C5-C6 105°; C5-C6-C7-C8 -48°; C10-C11-O12-C13 -123°; C11-O12-C13-C14 -179°", "energy_above_the_lowest_kj_per_mol": 12.6}

CC(=O)OCSCN(C)C:

{"conformer": "1", "shape": "C1-C2-O4-C5 171°; C2-O4-C5-S6 -98°; O4-C5-S6-C7 70°; C5-S6-C7-N8 -78°; S6-C7-N8-C9 -70°", "energy_above_the_lowest_kj_per_mol": 0.0}
{"conformer": "2", "shape": "C1-C2-O4-C5 -180°; C2-O4-C5-S6 -178°; O4-C5-S6-C7 -71°; C5-S6-C7-N8 -98°; S6-C7-N8-C9 -64°", "energy_above_the_lowest_kj_per_mol": 7.1}
{"conformer": "3", "shape": "C1-C2-O4-C5 179°; C2-O4-C5-S6 175°; O4-C5-S6-C7 70°; C5-S6-C7-N8 63°; S6-C7-N8-C9 -165°", "energy_above_the_lowest_kj_per_mol": 7.2}
{"conformer": "4", "shape": "C1-C2-O4-C5 -179°; C2-O4-C5-S6 -178°; O4-C5-S6-C7 -87°; C5-S6-C7-N8 99°; S6-C7-N8-C9 -66°", "energy_above_the_lowest_kj_per_mol": 7.4}